**Conformers (calculated, isolated molecules, atoms numbered as in the SMILES, hydrogens last, ±0.4 kJ/mol)**

FC(F)(F)O[C@@]1(SC[C@@H]2CCCSC2)CSCS1:

conformer,shape,relative energy (kJ/mol)
1,F1-C2-O5-C6 -161°; C2-O5-C6-S7 86°; O5-C6-S7-C8 25°; C6-S7-C8-C9 66°; S7-C8-C9-C10 -175°; C8 on C9 axial,0.00
2,F1-C2-O5-C6 164°; C2-O5-C6-S7 -79°; O5-C6-S7-C8 -53°; C6-S7-C8-C9 88°; S7-C8-C9-C10 -178°; C8 on C9 axial,3.35
3,F1-C2-O5-C6 36°; C2-O5-C6-S7 47°; O5-C6-S7-C8 85°; C6-S7-C8-C9 -72°; S7-C8-C9-C10 -70°; C8 on C9 equatorial,3.97
4,F1-C2-O5-C6 -44°; C2-O5-C6-S7 92°; O5-C6-S7-C8 172°; C6-S7-C8-C9 148°; S7-C8-C9-C10 -71°; C8 on C9 axial,4.93
5,F1-C2-O5-C6 -78°; C2-O5-C6-S7 -84°; O5-C6-S7-C8 -51°; C6-S7-C8-C9 -171°; S7-C8-C9-C10 -66°; C8 on C9 equatorial,6.99

FC(F)(F)O[C@@]1(SC[C@H]2CCCSC2)CSCS1:

conformer,shape,relative energy (kJ/mol)
1,F1-C2-O5-C6 85°; C2-O5-C6-S7 85°; O5-C6-S7-C8 169°; C6-S7-C8-C9 159°; S7-C8-C9-C10 160°; C8 on C9 axial,0.00
2,F1-C2-O5-C6 -156°; C2-O5-C6-S7 84°; O5-C6-S7-C8 48°; C6-S7-C8-C9 -155°; S7-C8-C9-C10 72°,6.14
3,F1-C2-O5-C6 84°; C2-O5-C6-S7 85°; O5-C6-S7-C8 41°; C6-S7-C8-C9 179°; S7-C8-C9-C10 176°,8.77
4,F1-C2-O5-C6 160°; C2-O5-C6-S7 46°; O5-C6-S7-C8 71°; C6-S7-C8-C9 -168°; S7-C8-C9-C10 60°,10.79
5,F1-C2-O5-C6 -82°; C2-O5-C6-S7 46°; O5-C6-S7-C8 66°; C6-S7-C8-C9 -160°; S7-C8-C9-C10 170°,10.80

OB(O)[C@@H]1CS[C@@H]2CCC[C@@H]21:

conformer,shape,relative energy (kJ/mol)
1,H12-O1-B2-O3 -180°; O1-B2-O3-H13 0°; O1-B2-C4-C5 2°,0.00
2,H12-O1-B2-O3 0°; O1-B2-O3-H13 1°; O1-B2-C4-C5 173°,7.59
3,H12-O1-B2-O3 0°; O1-B2-O3-H13 0°; O1-B2-C4-C5 5°,10.08

C=CC(C=C)OC(=O)Cc1ccc([N+](=O)[O-])cc1:

conformer,shape,relative energy (kJ/mol)
1,C1-C2-C3-C4 118°; C2-C3-C4-C5 126°; C2-C3-O6-C7 -154°; C3-O6-C7-O8 7°; O6-C7-C9-C10 83°,0.00
2,C1-C2-C3-C4 122°; C2-C3-C4-C5 122°; C2-C3-O6-C7 94°; C3-O6-C7-O8 1°; O6-C7-C9-C10 -62°,0.22
3,C1-C2-C3-C4 127°; C2-C3-C4-C5 -18°; C2-C3-O6-C7 83°; C3-O6-C7-O8 7°; O6-C7-C9-C10 81°,0.31
4,C1-C2-C3-C4 17°; C2-C3-C4-C5 -125°; C2-C3-O6-C7 150°; C3-O6-C7-O8 0°; O6-C7-C9-C10 84°,1.59
5,C1-C2-C3-C4 119°; C2-C3-C4-C5 123°; C2-C3-O6-C7 -153°; C3-O6-C7-O8 3°; O6-C7-C9-C10 -174°,2.93

CNc1noc(/C=N/OC(=O)N[Si](C)(C)C)n1:

conformer,shape,relative energy (kJ/mol)
1,C1-N2-C3-N4 14°; O5-C6-C7-N8 2°; C7-N8-O9-C10 -179°; N8-O9-C10-O11 -179°; O9-C10-N12-Si13 180°,0.00
2,C1-N2-C3-N4 -13°; O5-C6-C7-N8 178°; C7-N8-O9-C10 179°; N8-O9-C10-O11 -180°; O9-C10-N12-Si13 -179°,3.49
3,C1-N2-C3-N4 155°; O5-C6-C7-N8 -1°; C7-N8-O9-C10 179°; N8-O9-C10-O11 -180°; O9-C10-N12-Si13 -180°,5.20
4,C1-N2-C3-N4 157°; O5-C6-C7-N8 178°; C7-N8-O9-C10 179°; N8-O9-C10-O11 -179°; O9-C10-N12-Si13 -180°,8.36

CNc1noc(/C=N\OC(=O)N[Si](C)(C)C)n1:

conformer,shape,relative energy (kJ/mol)
1,C1-N2-C3-N4 -14°; O5-C6-C7-N8 -2°; C7-N8-O9-C10 180°; N8-O9-C10-O11 -1°; O9-C10-N12-Si13 -180°,0.00
2,C1-N2-C3-N4 -14°; O5-C6-C7-N8 179°; C7-N8-O9-C10 -177°; N8-O9-C10-O11 4°; O9-C10-N12-Si13 -177°,3.21
3,C1-N2-C3-N4 155°; O5-C6-C7-N8 1°; C7-N8-O9-C10 179°; N8-O9-C10-O11 -180°; O9-C10-N12-Si13 -180°,3.33
4,C1-N2-C3-N4 13°; O5-C6-C7-N8 179°; C7-N8-O9-C10 177°; N8-O9-C10-O11 -7°; O9-C10-N12-Si13 -3°,3.36
5,C1-N2-C3-N4 157°; O5-C6-C7-N8 0°; C7-N8-O9-C10 -179°; N8-O9-C10-O11 1°; O9-C10-N12-Si13 -180°,4.96